**Geometry and vibrations, computed (isolated molecules, Å, at the energy minimum)**

CS(=O)(=O)CCCCCF, C6H13FO2S:

Vibrational wavenumbers, cm⁻¹: 32, 46, 76, 105, 114, 144, 199, 206, 233, 306, 332, 368, 376, 496, 509, 548, 743, 747, 778, 782, 872, 908, 960, 978, 984, 1046, 1072, 1089, 1103, 1120, 1182, 1188, 1238, 1269, 1286, 1323, 1335, 1341, 1352, 1378, 1390, 1421, 1428, 1458, 1464, 1465, 1481, 1500, 1517, 1523, 3022, 3035, 3048, 3053, 3057, 3062, 3069, 3087, 3101, 3112, 3123, 3168, 3175
Zero-point energy: 508 kJ/mol
Entropy at 298.15 K (vibrations below 60 cm^-1 counted as 60): 458.5 J/(mol K)
Rotational constants (GHz): 3.239, 0.355, 0.349

23
CS(=O)(=O)CCCCCF C6H13FO2S
H -0.110 -0.453 -1.799
C 0.309 -2.340 3.223
H 1.293 0.466 -1.286
H -1.419 1.664 -2.021
H -1.383 0.413 0.190
H 1.249 1.717 -3.499
H 1.304 -0.866 0.911
H -0.165 -1.746 0.419
C -0.293 0.408 0.166
O 0.289 0.256 3.250
C 0.214 -0.835 0.884
S -0.346 -0.835 2.569
H -0.012 -2.372 4.261
C -0.327 1.668 -2.022
H 1.393 -2.316 3.165
H 0.046 1.294 0.705
F -0.296 0.616 -4.149
H -0.215 2.612 -3.964
C 0.159 1.729 -3.448
O -1.777 -0.939 2.565
H -0.009 2.585 -1.518
H -0.105 -3.181 2.674
C 0.199 0.452 -1.274

CSCCCCCC(C)=O, C8H16OS:

Vibrational wavenumbers, cm⁻¹: 20, 39, 41, 62, 94, 110, 144, 167, 207, 232, 259, 306, 330, 442, 468, 478, 604, 670, 733, 749, 781, 793, 842, 886, 960, 969, 976, 982, 1007, 1063, 1082, 1103, 1117, 1162, 1201, 1208, 1261, 1290, 1309, 1332, 1342, 1357, 1382, 1388, 1407, 1416, 1456, 1464, 1474, 1475, 1485, 1487, 1491, 1494, 1511, 1775, 3019, 3020, 3031, 3039, 3040, 3042, 3043, 3056, 3059, 3075, 3094, 3097, 3114, 3126, 3143, 3163
Zero-point energy: 598 kJ/mol
Entropy at 298.15 K (vibrations below 60 cm^-1 counted as 60): 485.6 J/(mol K)
Rotational constants (GHz): 2.514, 0.367, 0.366

26
CSCCCCCC(C)=O C8H16OS
H 1.963 0.668 -0.492
H 1.737 -0.314 0.947
C 1.457 -1.205 -2.383
C 1.620 -1.405 -0.890
C 1.376 -0.149 -0.070
H -2.984 0.431 4.011
H -0.457 0.408 -1.040
C 1.455 -2.455 -3.225
H 0.268 2.331 0.346
H 2.298 -3.094 -2.962
C -2.323 1.022 3.381
S -2.892 0.816 1.686
O 1.349 -0.104 -2.877
C -0.314 1.517 0.788
H 0.960 -2.218 -0.575
C -0.092 0.250 -0.023
H -1.860 2.932 1.333
H -0.681 -0.563 0.408
C -1.770 1.959 0.848
H 0.546 -3.023 -3.023
H -2.173 2.060 -0.160
H 2.638 -1.778 -0.742
H 1.495 -2.195 -4.278
H -2.389 2.066 3.682
H -1.304 0.664 3.511
H 0.074 1.379 1.801

CSCCCCCC(F)(F)F, C7H13F3S:

Vibrational wavenumbers, cm⁻¹: 21, 29, 53, 79, 105, 119, 146, 168, 216, 253, 286, 337, 366, 410, 493, 544, 571, 664, 671, 742, 750, 790, 827, 858, 917, 969, 977, 1011, 1061, 1068, 1080, 1094, 1128, 1176, 1222, 1236, 1281, 1289, 1306, 1325, 1341, 1353, 1359, 1366, 1414, 1433, 1465, 1476, 1486, 1491, 1496, 1503, 1520, 3017, 3023, 3040, 3042, 3044, 3058, 3067, 3072, 3092, 3096, 3122, 3127, 3145
Zero-point energy: 516 kJ/mol
Entropy at 298.15 K (vibrations below 60 cm^-1 counted as 60): 484.0 J/(mol K)
Rotational constants (GHz): 2.333, 0.264, 0.259

24
CSCCCCCC(F)(F)F C7H13F3S
F 2.866 -2.613 -1.311
H 2.052 -0.182 0.680
C 0.204 0.585 -0.115
H -0.954 -0.442 1.378
H 0.125 0.774 2.023
S -3.016 1.341 0.049
H -1.312 2.580 1.062
H -0.482 0.371 -0.937
F 4.164 -1.071 -0.554
C 2.096 -0.389 -1.458
C -0.562 0.562 1.198
H -2.146 1.592 2.254
H 2.496 0.604 -1.665
C -1.696 1.578 1.261
C 1.355 -0.410 -0.129
H -3.981 -0.117 1.705
H -3.024 -1.038 0.518
H -4.610 -0.396 0.074
H 0.973 -1.416 0.056
F 3.887 -1.298 -2.678
C -3.710 -0.205 0.655
H 1.431 -0.658 -2.278
C 3.254 -1.344 -1.499
H 0.591 1.594 -0.288

CSCCCCCF, C6H13FS:

Vibrational wavenumbers, cm⁻¹: 30, 49, 63, 133, 158, 189, 227, 264, 295, 351, 464, 532, 665, 736, 755, 793, 871, 907, 952, 959, 975, 1008, 1076, 1090, 1107, 1129, 1193, 1208, 1279, 1280, 1317, 1337, 1355, 1359, 1391, 1421, 1427, 1468, 1476, 1479, 1489, 1496, 1501, 1522, 3024, 3028, 3040, 3042, 3048, 3052, 3071, 3073, 3097, 3102, 3110, 3127, 3145
Zero-point energy: 483 kJ/mol
Entropy at 298.15 K (vibrations below 60 cm^-1 counted as 60): 424.0 J/(mol K)
Rotational constants (GHz): 3.561, 0.642, 0.627

21
CSCCCCCF C6H13FS
C 1.333 -0.929 -0.552
H -1.212 0.196 0.004
H -1.637 2.731 0.088
C -0.509 -2.589 -1.758
C 0.192 1.702 0.591
H 0.613 1.785 -0.413
H 0.207 -3.383 -1.552
C -0.459 0.339 0.782
H 1.993 -1.797 -0.512
S 0.346 -1.035 -2.063
F -1.286 2.845 2.061
H -0.979 0.325 1.741
H 1.013 1.834 1.301
H -1.216 -2.505 -0.937
C 0.535 -0.815 0.743
H 1.250 -0.708 1.564
C -0.785 2.838 0.761
H -1.054 -2.833 -2.667
H 0.005 -1.752 0.923
H 1.965 -0.053 -0.698
H -0.312 3.804 0.594